Computed enthalpies of isomers (gas phase, 298.15 K, from a machine-learned potential, ±1.1 kJ/mol):

C8H8FNS

isomer,enthalpy above the lowest of these (kJ/mol)
FC/N=C/C=C\c1cccs1,15.1
FC/N=C\C=C/c1cccs1,34.7
FC/N=C\C=C\c1cccs1,21.2
FC/N=C/C=C/c1cccs1,0.0

C15H22N4O3

isomer,enthalpy above the lowest of these (kJ/mol)
O=C(O)[C@H]1Cc2nnccc2N[C@@H]1NC[C@@H]1CCCCCO1,5.9
O=C(O)[C@H]1Cc2nnccc2N[C@H]1NC[C@@H]1CCCCCO1,1.3
O=C(O)[C@H]1Cc2nnccc2N[C@H]1NC[C@H]1CCCCCO1,0.0
O=C(O)[C@H]1Cc2nnccc2N[C@@H]1NC[C@H]1CCCCCO1,0.6